**Geometry and vibrations, calculated (gas phase, Å, at the energy minimum)**

**COC(=O)[C@H](CO)c1ncccn1, C8H10N2O3**

23
COC(=O)[C@H](CO)c1ncccn1
C -1.9276 2.9176 1.3877
O -1.9602 1.5749 0.8894
C -0.7982 1.1490 0.3792
O 0.1843 1.8343 0.2729
C -0.8968 -0.3089 -0.0291
C -1.1761 -1.1660 1.2104
O -0.2856 -0.8863 2.2654
C 0.3631 -0.7034 -0.7502
N 0.3737 -0.5377 -2.0741
C 1.5078 -0.8514 -2.7001
C 2.6213 -1.3303 -2.0269
C 2.4956 -1.4842 -0.6567
N 1.3716 -1.1744 -0.0096
H -1.2035 2.9956 2.1941
H -1.6584 3.6094 0.5944
H -2.9292 3.1173 1.7501
H -1.7299 -0.4037 -0.7264
H -2.1759 -0.9437 1.5741
H -1.1372 -2.2211 0.9230
H 0.5977 -1.0349 1.9033
H 1.5172 -0.7140 -3.7736
H 3.5361 -1.5750 -2.5436
H 3.3101 -1.8631 -0.0538

Vibrational wavenumbers, cm⁻¹: 41, 60, 74, 95, 151, 164, 189, 203, 270, 281, 331, 370, 403, 481, 565, 626, 642, 660, 667, 798, 817, 820, 855, 898, 981, 1005, 1009, 1018, 1026, 1071, 1094, 1116, 1125, 1185, 1197, 1214, 1221, 1235, 1253, 1308, 1315, 1387, 1402, 1458, 1472, 1479, 1481, 1496, 1508, 1512, 1615, 1628, 1797, 3020, 3067, 3086, 3124, 3151, 3180, 3181, 3185, 3224, 3721
Zero-point energy: 114.4 kcal/mol
Entropy at 298.15 K (vibrations below 60 cm^-1 counted as 60): 459.3 J/(mol K)
Rotational constants (GHz): 1.552, 0.546, 0.474

**C#C[C@H]1N[C@H]1C, C5H7N**

13
C#C[C@H]1N[C@H]1C
C 2.2165 -1.0627 -0.7117
C 1.0193 -1.0432 -0.5652
C -0.4080 -1.0309 -0.3787
N -0.9596 -0.8871 0.9903
C -1.0966 0.2202 0.0402
C -0.3405 1.4977 0.2500
H 3.2696 -1.0847 -0.8435
H -0.9532 -1.7369 -0.9885
H -0.1858 -0.6833 1.6157
H -2.1128 0.3338 -0.3155
H -0.8190 2.0957 1.0250
H 0.6869 1.2957 0.5488
H -0.3168 2.0858 -0.6668

Vibrational wavenumbers, cm⁻¹: 146, 178, 220, 332, 389, 536, 582, 626, 666, 772, 808, 898, 989, 1010, 1036, 1138, 1169, 1204, 1248, 1298, 1390, 1417, 1446, 1496, 1508, 2173, 3042, 3116, 3124, 3155, 3175, 3463, 3492
Zero-point energy: 67.5 kcal/mol
Entropy at 298.15 K (vibrations below 60 cm^-1 counted as 60): 325.3 J/(mol K)
Rotational constants (GHz): 6.372, 2.921, 2.302

**COc1cccc2cc(B(O)O)cnc12, C10H10BNO3**

25
COc1cccc2cc(B(O)O)cnc12
C -2.8996 -2.4581 -1.8448
O -2.3205 -1.3344 -1.2132
C -1.0122 -1.4222 -0.8992
C -0.2156 -2.5136 -1.1605
C 1.1496 -2.5128 -0.7898
C 1.7102 -1.4349 -0.1653
C 0.9121 -0.2973 0.1159
C 1.4289 0.8483 0.7585
C 0.6177 1.9310 1.0109
B 1.1571 3.2127 1.7121
O 0.2851 4.2431 1.9209
O 2.4745 3.2330 2.0761
C -0.7375 1.8284 0.5986
N -1.2679 0.7867 -0.0014
C -0.4557 -0.2748 -0.2465
H -2.8310 -3.3451 -1.2123
H -2.4229 -2.6611 -2.8059
H -3.9420 -2.2040 -2.0028
H -0.6211 -3.3845 -1.6512
H 1.7472 -3.3864 -1.0093
H 2.7533 -1.4319 0.1203
H 2.4720 0.8657 1.0500
H 0.6516 5.0121 2.3580
H 2.7723 4.0389 2.4977
H -1.4057 2.6612 0.7833

Vibrational wavenumbers, cm⁻¹: 47, 60, 107, 112, 140, 208, 220, 253, 285, 300, 339, 413, 414, 431, 468, 492, 508, 546, 546, 590, 596, 645, 674, 698, 728, 770, 829, 840, 877, 936, 948, 952, 979, 982, 1020, 1034, 1092, 1118, 1157, 1182, 1200, 1203, 1230, 1271, 1296, 1340, 1371, 1404, 1416, 1419, 1444, 1478, 1506, 1507, 1515, 1534, 1620, 1643, 1664, 3018, 3085, 3160, 3168, 3175, 3181, 3199, 3222, 3880, 3886
Zero-point energy: 120.9 kcal/mol
Entropy at 298.15 K (vibrations below 60 cm^-1 counted as 60): 469.9 J/(mol K)
Rotational constants (GHz): 1.407, 0.338, 0.273

**C#CCC(=C)CO/C=C/OC, C9H12O2**

23
C#CCC(=C)CO/C=C/OC
C 1.1052 -3.9139 -1.2615
C 0.6106 -3.1599 -0.4621
C 0.0195 -2.2430 0.5059
C 0.8780 -1.0512 0.8536
C 2.0929 -0.8332 0.3528
C 0.2503 -0.1021 1.8354
O -1.0243 0.3641 1.3994
C -0.9428 1.1956 0.3050
C -1.7236 2.2780 0.2635
O -1.8379 3.1591 -0.7607
C -0.9927 2.9132 -1.8657
H 1.5309 -4.5856 -1.9646
H -0.2127 -2.7885 1.4248
H -0.9397 -1.8822 0.1288
H 2.6510 0.0495 0.6340
H 2.5526 -1.5306 -0.3327
H 0.9167 0.7432 2.0236
H 0.0514 -0.6111 2.7787
H -0.2684 0.8913 -0.4842
H -2.3742 2.5236 1.0890
H -1.1857 3.7035 -2.5830
H -1.2137 1.9432 -2.3165
H 0.0567 2.9369 -1.5635

Vibrational wavenumbers, cm⁻¹: 28, 38, 51, 80, 128, 161, 198, 236, 269, 323, 327, 363, 391, 416, 431, 525, 605, 624, 645, 657, 745, 805, 841, 934, 940, 954, 977, 981, 991, 1014, 1063, 1160, 1184, 1213, 1241, 1256, 1257, 1302, 1331, 1346, 1379, 1390, 1451, 1472, 1478, 1498, 1502, 1517, 1708, 1720, 2179, 3014, 3031, 3032, 3070, 3078, 3094, 3148, 3159, 3188, 3221, 3242, 3463
Zero-point energy: 118.7 kcal/mol
Entropy at 298.15 K (vibrations below 60 cm^-1 counted as 60): 464.1 J/(mol K)
Rotational constants (GHz): 1.844, 0.489, 0.444

**C#CCC(=C)CO/C=C\OC, C9H12O2**

23
C#CCC(=C)CO/C=C\OC
C -0.3548 2.6666 2.6480
C 0.2677 1.7789 2.1224
C 1.0121 0.7026 1.4781
C 0.9443 0.6988 -0.0289
C 0.2634 1.5831 -0.7517
C 1.7406 -0.4197 -0.6432
O 1.4166 -0.6830 -1.9987
C 0.2314 -1.2893 -2.2594
C -0.7388 -1.7182 -1.4464
O -0.7245 -1.6668 -0.0783
C -1.9515 -1.1862 0.4493
H -0.8976 3.4485 3.1177
H 2.0585 0.7546 1.7932
H 0.6368 -0.2595 1.8376
H -0.2881 2.3805 -0.2751
H 0.2499 1.5160 -1.8295
H 1.6236 -1.3269 -0.0488
H 2.7984 -0.1534 -0.6562
H 0.1029 -1.4469 -3.3195
H -1.6109 -2.1780 -1.8978
H -1.8914 -1.2816 1.5295
H -2.0989 -0.1391 0.1790
H -2.7896 -1.7808 0.0787

Vibrational wavenumbers, cm⁻¹: 33, 62, 93, 98, 126, 144, 181, 240, 260, 310, 328, 355, 384, 412, 450, 560, 623, 644, 654, 707, 769, 809, 891, 900, 903, 929, 945, 954, 991, 1024, 1062, 1120, 1166, 1184, 1220, 1245, 1249, 1318, 1350, 1367, 1409, 1431, 1440, 1472, 1480, 1498, 1503, 1512, 1716, 1733, 2180, 3015, 3022, 3048, 3055, 3085, 3093, 3145, 3153, 3158, 3220, 3252, 3464
Zero-point energy: 118.9 kcal/mol
Entropy at 298.15 K (vibrations below 60 cm^-1 counted as 60): 457.0 J/(mol K)
Rotational constants (GHz): 1.672, 0.787, 0.624

**Fc1ccc([C@H]2CN=NN2)cc1, C8H8FN3**

20
Fc1ccc([C@H]2CN=NN2)cc1
F 3.3397 2.0308 -1.3945
C 2.2490 1.4527 -0.8681
C 2.0842 0.0861 -1.0108
C 0.9558 -0.5082 -0.4606
C 0.0066 0.2552 0.2223
C -1.2326 -0.3783 0.8034
C -2.2290 -0.9026 -0.2396
N -1.9484 -2.3543 -0.3168
N -1.2463 -2.6970 0.6502
N -0.9800 -1.6393 1.5063
C 0.2092 1.6274 0.3465
C 1.3323 2.2407 -0.1992
H 2.8273 -0.4905 -1.5409
H 0.8166 -1.5763 -0.5675
H -1.7135 0.3248 1.4798
H -3.2614 -0.7873 0.0913
H -2.1161 -0.4549 -1.2230
H -0.0803 -1.7595 1.9475
H -0.5163 2.2281 0.8795
H 1.5034 3.3025 -0.1057

Vibrational wavenumbers, cm⁻¹: 26, 92, 108, 212, 228, 308, 410, 420, 424, 486, 540, 570, 623, 641, 732, 744, 833, 837, 845, 856, 882, 949, 961, 981, 996, 1008, 1015, 1035, 1084, 1118, 1180, 1190, 1237, 1265, 1271, 1303, 1311, 1326, 1373, 1412, 1456, 1483, 1554, 1573, 1644, 1659, 3067, 3097, 3138, 3179, 3183, 3216, 3217, 3583
Zero-point energy: 97.0 kcal/mol
Entropy at 298.15 K (vibrations below 60 cm^-1 counted as 60): 402.8 J/(mol K)
Rotational constants (GHz): 2.713, 0.515, 0.477